Reaction enthalpies from bond strengths (computed, isolated molecules, 298.15 K, bond dissociation enthalpies in kcal/mol, ±0.5 kcal/mol):

C=CCC(O)CN + Br → C=CCC(O)Br + CN: ΔH 5.7 kcal/mol
  broken: C-C in C=CCC(O)CN 80.8, Br-H in Br 87.2
  formed: C-Br in C=CCC(O)Br 69.6, C-H in CN 92.7